Vibrations of CC(=O)OC(=S)Cc1ccc([N+](=O)[O-])cc1, C10H9NO4S, calculated (isolated molecules, harmonic):

Vibrational wavenumbers, cm⁻¹: 20, 34, 45, 56, 69, 81, 107, 144, 176, 219, 272, 302, 354, 365, 407, 419, 435, 487, 528, 548, 585, 638, 643, 668, 709, 752, 792, 821, 856, 871, 879, 914, 934, 989, 1001, 1023, 1036, 1068, 1114, 1129, 1135, 1199, 1204, 1220, 1225, 1269, 1337, 1346, 1363, 1386, 1410, 1447, 1470, 1477, 1485, 1535, 1587, 1650, 1656, 1827, 3063, 3082, 3136, 3141, 3183, 3186, 3196, 3234, 3235
Zero-point energy: 113.2 kcal/mol
Entropy at 298.15 K (vibrations below 60 cm^-1 counted as 60): 525.7 J/(mol K)
Rotational constants (GHz): 0.912, 0.259, 0.230